## Enthalpies of isomers (computed, gas phase, 298.15 K)

### C13H16FN3O (±0.3 kcal/mol)

isomer,enthalpy above the lowest of these (kcal/mol)
O=C(NC1CCC1)[C@H]1Cc2ncncc2C[C@@H]1F,0.0
O=C(NC1CCC1)[C@H]1Cc2ncncc2C[C@H]1F,0.1

### C17H28N2OS2 (±0.9 kcal/mol)

isomer,enthalpy above the lowest of these (kcal/mol)
CCn1cc([C@H](SC)S[C@H]2CCCNCC2)cc1[C@H](C)C=O,0.0
C#C[C@]1(SC)CC[C@H](C(C)(C)CNC(C)=O)N[C@H]2CCS[C@@H]21,6.9
CN(C)[C@H]1SCC[C@@H](/C=C/[C@@]23CCCC[C@@H]2S3)C[C@@H]1/C=N\O,50.5

### C14H18N2O2 (±0.3 kcal/mol)

isomer,enthalpy above the lowest of these (kcal/mol)
C=C[C@H](OC/C=C\NC(C)=O)c1ccc(N)cc1,0.0
C=C[C@H](OC/C=C/NC(C)=O)c1ccc(N)cc1,2.5

### C8H12O2S (±0.2 kcal/mol)

isomer,enthalpy above the lowest of these (kcal/mol)
CS[C@H]1CC[C@@H]([C@H]2CO2)C1=O,0.0
CS[C@H]1CC[C@@H]([C@@H]2CO2)C1=O,0.6
CS[C@H]1CC[C@H]([C@H]2CO2)C1=O,0.9
CS[C@H]1CC[C@H]([C@@H]2CO2)C1=O,1.5

### C6H8N2O2 (±0.5 kcal/mol)

isomer,enthalpy above the lowest of these (kcal/mol)
N#C[C@H]1CC[C@H]([N+](=O)[O-])C1,0.0
N#C[C@H]1CCC[C@@H]1[N+](=O)[O-],1.8

### C11H14ClN (±0.2 kcal/mol)

isomer,enthalpy above the lowest of these (kcal/mol)
CC(C)C/N=C/c1ccc(Cl)cc1,0.0
CC(C)C/N=C\c1ccc(Cl)cc1,6.0

### C13H22N2O3S2 (±0.3 kcal/mol)

isomer,enthalpy above the lowest of these (kcal/mol)
CS(=O)(=O)[C@H]1[C@H]2CCCS[C@H]2C[C@]2(C(N)=O)CC[C@]12N,0.0
CS(=O)(=O)[C@H]1[C@@H]2CCCS[C@H]2C[C@]2(C(N)=O)CC[C@]12N,0.1
CS(=O)(=O)[C@H]1[C@H]2CCCS[C@@H]2C[C@]2(C(N)=O)CC[C@]12N,2.9
CS(=O)(=O)[C@H]1[C@@H]2CCCS[C@H]2C[C@@]2(C(N)=O)CC[C@]12N,10.2

### C11H14O3 (±0.2 kcal/mol)

isomer,enthalpy above the lowest of these (kcal/mol)
COc1ccc([C@H]2O[C@@H]2CCO)cc1,0.0
COc1ccc([C@H]2O[C@H]2CCO)cc1,0.4